**Computed conformers (gas phase, atoms numbered as in the SMILES, hydrogens last, ±0.4 kJ/mol)**

**O=C(O)[C@@H]1N[C@@H]1c1ccc(C(F)(F)F)cc1**

conformer: shape | ΔE (kJ/mol)
- 1: O1-C2-O3-H17 178°; O1-C2-C4-N5 -180°; N5-C6-C7-C8 37°; C9-C10-C11-F12 93°; hydrogen bond O3-H···N5 2.03 Å | 0.0
- 2: O1-C2-O3-H17 -3°; O1-C2-C4-N5 -172°; N5-C6-C7-C8 -142°; C9-C10-C11-F12 -26° | 5.3
- 3: O1-C2-O3-H17 -2°; O1-C2-C4-N5 -172°; N5-C6-C7-C8 8°; C9-C10-C11-F12 -75° | 5.4
- 4: O1-C2-O3-H17 -3°; O1-C2-C4-N5 -171°; N5-C6-C7-C8 -142°; C9-C10-C11-F12 47° | 5.4
- 5: O1-C2-O3-H17 178°; O1-C2-C4-N5 3°; N5-C6-C7-C8 -5°; C9-C10-C11-F12 -122° | 19.2

**NS(=O)(=O)c1cc(/C(F)=C/OC(=O)c2cnc[nH]2)ccn1**

- 1: H22-N1-S2-O3 121°; N1-S2-C5-C6 123°; C6-C7-C8-F9 175°; C8-C10-O11-C12 177°; C10-O11-C12-O13 -1° | 0.0
- 2: H22-N1-S2-O3 121°; N1-S2-C5-C6 123°; C6-C7-C8-F9 -3°; C8-C10-O11-C12 179°; C10-O11-C12-O13 0° | 2.4
- 3: H22-N1-S2-O3 -12°; N1-S2-C5-C6 127°; C6-C7-C8-F9 4°; C8-C10-O11-C12 -179°; C10-O11-C12-O13 1° | 2.5
- 4: H22-N1-S2-O3 15°; N1-S2-C5-C6 -125°; C6-C7-C8-F9 179°; C8-C10-O11-C12 -180°; C10-O11-C12-O13 1° | 3.9
- 5: H22-N1-S2-O3 121°; N1-S2-C5-C6 124°; C6-C7-C8-F9 1°; C8-C10-O11-C12 180°; C10-O11-C12-O13 1° | 4.9

**NS(=O)(=O)c1cc(/C(F)=C\OC(=O)c2cnc[nH]2)ccn1**

- 1: H22-N1-S2-O3 147°; N1-S2-C5-C6 -128°; C6-C7-C8-F9 -171°; C8-C10-O11-C12 176°; C10-O11-C12-O13 1°; hydrogen bond N18-H···O3 2.12 Å | 0.0
- 2: H22-N1-S2-O3 -44°; N1-S2-C5-C6 -137°; C6-C7-C8-F9 -172°; C8-C10-O11-C12 179°; C10-O11-C12-O13 2° | 2.5
- 3: H22-N1-S2-O3 145°; N1-S2-C5-C6 -123°; C6-C7-C8-F9 9°; C8-C10-O11-C12 -178°; C10-O11-C12-O13 2° | 15.9
- 4: H22-N1-S2-O3 130°; N1-S2-C5-C6 -1°; C6-C7-C8-F9 177°; C8-C10-O11-C12 -177°; C10-O11-C12-O13 0° | 19.4

**O=C(Cc1ccc(F)cc1)[C@@H](O)CCl**

- 1: O1-C2-C3-C4 124°; C2-C3-C4-C5 -60°; O1-C2-C11-O12 3°; C2-C11-O12-H22 2°; C2-C11-C13-Cl14 -52°; hydrogen bond O12-H···O1 1.99 Å | 0.0
- 2: O1-C2-C3-C4 101°; C2-C3-C4-C5 117°; O1-C2-C11-O12 -172°; C2-C11-O12-H22 76°; C2-C11-C13-Cl14 -71° | 1.7
- 3: O1-C2-C3-C4 107°; C2-C3-C4-C5 -70°; O1-C2-C11-O12 -12°; C2-C11-O12-H22 10°; C2-C11-C13-Cl14 78°; hydrogen bond O12-H···O1 1.96 Å | 2.0
- 4: O1-C2-C3-C4 101°; C2-C3-C4-C5 108°; O1-C2-C11-O12 166°; C2-C11-O12-H22 173°; C2-C11-C13-Cl14 178° | 2.2
- 5: O1-C2-C3-C4 12°; C2-C3-C4-C5 104°; O1-C2-C11-O12 1°; C2-C11-O12-H22 2°; C2-C11-C13-Cl14 -52°; hydrogen bond O12-H···O1 1.99 Å | 3.5

**Cc1nc(CCN)cnc1F**

- 1: N3-C4-C5-C6 73°; C4-C5-C6-N7 64°; C5-C6-N7-H19 174° | 0.0
- 2: N3-C4-C5-C6 -59°; C4-C5-C6-N7 78°; C5-C6-N7-H19 -174°; hydrogen bond N7-H···N3 2.28 Å | 2.4
- 3: N3-C4-C5-C6 73°; C4-C5-C6-N7 -178°; C5-C6-N7-H19 -176° | 2.6
- 4: N3-C4-C5-C6 -71°; C4-C5-C6-N7 177°; C5-C6-N7-H19 -59° | 2.9

**NC(=O)C(O)(O)C[N+](=O)[O-]**

- 1: H11-N1-C2-O3 -8°; N1-C2-C4-O5 -154°; C2-C4-O5-H13 -15°; C2-C4-O6-H14 169°; C2-C4-C7-N8 172°; hydrogen bond O5-H···O3 2.06 Å; hydrogen bond O6-H···O9 1.97 Å | 0.0
- 2: H11-N1-C2-O3 -8°; N1-C2-C4-O5 -31°; C2-C4-O5-H13 -166°; C2-C4-O6-H14 -67°; C2-C4-C7-N8 -175°; hydrogen bond O5-H···O10 1.92 Å | 4.8
- 3: H11-N1-C2-O3 2°; N1-C2-C4-O5 70°; C2-C4-O5-H13 74°; C2-C4-O6-H14 -11°; C2-C4-C7-N8 91°; hydrogen bond N1-H···O10 1.92 Å; hydrogen bond O6-H···O3 1.86 Å | 5.6
- 4: H11-N1-C2-O3 -3°; N1-C2-C4-O5 38°; C2-C4-O5-H13 79°; C2-C4-O6-H14 14°; C2-C4-C7-N8 51°; hydrogen bond O6-H···O3 1.97 Å | 11.1
- 5: H11-N1-C2-O3 165°; N1-C2-C4-O5 -87°; C2-C4-O5-H13 64°; C2-C4-O6-H14 73°; C2-C4-C7-N8 -60°; hydrogen bond O6-H···O9 1.97 Å | 12.7